# Vibrations (calculated, gas phase, harmonic)

## C#C[C@@H]1CCN(N)C1, C6H10N2

Frequencies (harmonic, cm-1): 46, 136, 198, 242, 285, 374, 418, 472, 523, 572, 624, 646, 647, 774, 874, 914, 953, 994, 1007, 1057, 1090, 1102, 1161, 1197, 1212, 1240, 1265, 1302, 1316, 1335, 1350, 1374, 1394, 1501, 1507, 1527, 1666, 2172, 2939, 2949, 3076, 3087, 3103, 3123, 3141, 3378, 3464, 3558
Zero-point energy: 97.6 kcal/mol
Entropy at 298.15 K (vibrations below 60 cm^-1 counted as 60): 365.5 J/(mol K)
Rotational constants (GHz): 4.740, 1.303, 1.130

## C#C[C@@H]1CCN(S)C1, C6H9NS

Frequencies (harmonic, cm-1): 41, 116, 166, 230, 277, 334, 375, 424, 501, 521, 598, 648, 650, 750, 841, 886, 978, 994, 1012, 1033, 1074, 1092, 1102, 1176, 1210, 1246, 1272, 1308, 1319, 1331, 1362, 1388, 1501, 1508, 1524, 2174, 2541, 2961, 2966, 3075, 3087, 3119, 3127, 3141, 3464
Zero-point energy: 86.4 kcal/mol
Entropy at 298.15 K (vibrations below 60 cm^-1 counted as 60): 376.6 J/(mol K)
Rotational constants (GHz): 4.405, 0.937, 0.827